**Electron affinities of radicals, computed (isolated molecules, 298.15 K, from a machine-learned potential, ±0.6 kcal/mol)**

| radical | anion | electron affinity (kcal/mol) |
| --- | --- | --- |
| [CH2]C(=O)n1c(C(C)O)nc(N)c1S | [CH2-]C(=O)n1c(C(C)O)nc(N)c1S | 67.5 |
| CC(=O)n1c(C(C)[O])nc(N)c1S | CC(=O)n1c(C(C)[O-])nc(N)c1S | 66.8 |
| CC(=O)n1c(C(C)O)nc([NH])c1S | CC(=O)n1c(C(C)O)nc([NH-])c1S | 44.5 |
| CC(=O)n1c(C(C)O)nc(N)c1[S] | CC(=O)n1c(C(C)O)nc(N)c1[S-] | 52.7 |
| [CH2]C(=O)n1cc(CO)c([N+](=O)[O-])n1 | [CH2-]C(=O)n1cc(CO)c([N+](=O)[O-])n1 | 68.8 |
| CC(=O)n1cc(C[O])c([N+](=O)[O-])n1 | CC(=O)n1cc(C[O-])c([N+](=O)[O-])n1 | 60.4 |
| [CH2]C(=O)n1ccc(OC2CCC3COCC32)c1 | [CH2-]C(=O)n1ccc(OC2CCC3COCC32)c1 | 53.7 |
| [CH2]C(=O)n1cnnc1OC(=O)N1COc2ccccc21 | [CH2-]C(=O)n1cnnc1OC(=O)N1COc2ccccc21 | 74.6 |
| [CH2]C(=O)n1ncc(O)n1 | [CH2-]C(=O)n1ncc(O)n1 | 54.3 |
| CC(=O)n1ncc([O])n1 | CC(=O)n1ncc([O-])n1 | 70.5 |
| [CH2]C(=O)n1nccn1 | [CH2-]C(=O)n1nccn1 | 54.6 |
| [CH2]C(=O)n1ncnn1 | [CH2-]C(=O)n1ncnn1 | 63.5 |
| [CH2]C(=O)n1nnnc1C | [CH2-]C(=O)n1nnnc1C | 65.8 |